## Vibrations (computed, isolated molecules, harmonic)

### CP(C)N1CNc2ccncc2C1, C9H14N3P

Harmonic vibrations (cm^-1): 42, 62, 102, 173, 201, 220, 228, 246, 250, 269, 322, 357, 373, 414, 424, 486, 520, 568, 619, 634, 689, 713, 744, 777, 788, 827, 828, 867, 881, 913, 938, 964, 981, 994, 1004, 1052, 1070, 1114, 1173, 1210, 1227, 1261, 1284, 1312, 1314, 1321, 1327, 1354, 1379, 1409, 1448, 1463, 1464, 1472, 1478, 1484, 1491, 1514, 1542, 1626, 1651, 3012, 3016, 3022, 3027, 3101, 3102, 3107, 3112, 3124, 3136, 3147, 3169, 3187, 3626
Zero-point energy: 141.2 kcal/mol
Entropy at 298.15 K (vibrations below 60 cm^-1 counted as 60): 460.0 J/(mol K)
Rotational constants (GHz): 1.480, 0.485, 0.470

### CP(C)N1COC[C@@H]2CCC[C@@H]3CCC[C@@]3(Cl)C[C@H]21, C15H27ClNOP

Harmonic vibrations (cm^-1): 39, 55, 71, 94, 106, 130, 144, 164, 176, 196, 208, 217, 227, 237, 241, 253, 269, 290, 312, 330, 335, 366, 404, 440, 450, 464, 483, 516, 553, 589, 599, 637, 673, 692, 712, 737, 772, 800, 807, 827, 837, 864, 875, 915, 922, 937, 947, 957, 965, 971, 1004, 1008, 1026, 1042, 1062, 1068, 1078, 1101, 1104, 1129, 1131, 1134, 1143, 1173, 1187, 1206, 1214, 1220, 1240, 1246, 1267, 1275, 1280, 1291, 1307, 1311, 1317, 1330, 1335, 1339, 1342, 1353, 1360, 1369, 1382, 1388, 1390, 1398, 1408, 1416, 1418, 1423, 1459, 1461, 1470, 1472, 1476, 1485, 1486, 1492, 1495, 1499, 1505, 1512, 1517, 2960, 2981, 2992, 3002, 3017, 3021, 3022, 3024, 3027, 3028, 3031, 3036, 3054, 3061, 3068, 3072, 3073, 3082, 3095, 3098, 3108, 3109, 3113, 3123, 3127, 3132, 3132
Zero-point energy: 255.8 kcal/mol
Entropy at 298.15 K (vibrations below 60 cm^-1 counted as 60): 588.7 J/(mol K)
Rotational constants (GHz): 0.529, 0.215, 0.186

### CP(C)N1CS[C@@]2(NC(=O)[C@@]3(C)CCCN3)C[C@@H](Br)C[C@@H]12, C14H25BrN3OPS

Harmonic vibrations (cm^-1): 28, 36, 50, 56, 68, 75, 94, 111, 117, 158, 174, 195, 201, 207, 220, 232, 242, 252, 259, 271, 276, 298, 329, 336, 342, 352, 389, 435, 443, 484, 503, 515, 562, 563, 617, 642, 663, 684, 688, 699, 713, 748, 767, 784, 809, 828, 831, 867, 875, 894, 897, 910, 934, 941, 942, 952, 960, 965, 985, 1014, 1016, 1026, 1058, 1087, 1090, 1091, 1120, 1134, 1149, 1167, 1176, 1202, 1209, 1217, 1228, 1240, 1242, 1260, 1274, 1281, 1290, 1298, 1314, 1327, 1328, 1331, 1337, 1355, 1360, 1374, 1399, 1403, 1448, 1458, 1461, 1470, 1477, 1480, 1494, 1496, 1497, 1504, 1506, 1512, 1521, 1537, 1711, 3014, 3024, 3026, 3030, 3041, 3050, 3055, 3063, 3084, 3085, 3099, 3104, 3105, 3110, 3118, 3125, 3129, 3133, 3133, 3134, 3134, 3138, 3150, 3556, 3563
Zero-point energy: 243.9 kcal/mol
Entropy at 298.15 K (vibrations below 60 cm^-1 counted as 60): 659.0 J/(mol K)
Rotational constants (GHz): 0.282, 0.154, 0.116